Bond dissociation enthalpy by substituent, computed (isolated molecules, 298.15 K, machine-learned potential, ±0.02 eV)

substituent	molecule	product	bond dissociation enthalpy (eV)
isopropyl	CC(C)c1ccccc1O	CC(C)c1ccc[c]c1O + [H]	4.875
dimethylamino	CN(C)c1ccccc1O	CN(C)c1ccc[c]c1O + [H]	4.968
bromo	Oc1ccccc1Br	Oc1[c]cccc1Br + [H]	4.974
ethynyl	C#Cc1ccccc1O	C#Cc1ccc[c]c1O + [H]	4.989
ethyl	CCc1ccccc1O	CCc1ccc[c]c1O + [H]	4.899
cyano	N#Cc1ccccc1O	N#Cc1ccc[c]c1O + [H]	5.008
chloro	Oc1ccccc1Cl	Oc1[c]cccc1Cl + [H]	4.981
mercapto	Oc1ccccc1S	Oc1[c]cccc1S + [H]	4.973
aminomethyl	NCc1ccccc1O	NCc1ccc[c]c1O + [H]	4.968
methyl	Cc1ccccc1O	Cc1ccc[c]c1O + [H]	4.903
hydroxymethyl	OCc1ccccc1O	OCc1ccc[c]c1O + [H]	4.976
methylthio	CSc1ccccc1O	CSc1ccc[c]c1O + [H]	4.967

substituent	molecule	product	bond dissociation enthalpy (eV)
H	COC(=O)OCCCO	C[O] + O=[C]OCCCO	4.490
cyanomethyl	N#CCCOC(=O)OCCCO	N#CCC[O] + O=[C]OCCCO	4.461
silyl	O=C(OC[SiH3])OCCCO	O=[C]OCCCO + [O]C[SiH3]	4.143
fluoro	O=C(OCF)OCCCO	O=[C]OCCCO + [O]CF	4.238
4-chlorophenyl	O=C(OCCCO)OCc1ccc(Cl)cc1	O=[C]OCCCO + [O]Cc1ccc(Cl)cc1	4.512
dihydroxyboryl	O=C(OCCCO)OCB(O)O	O=[C]OCCCO + [O]CB(O)O	4.251
trifluoromethoxy	O=C(OCCCO)OCOC(F)(F)F	O=[C]OCCCO + [O]COC(F)(F)F	4.230

substituent	molecule	product	bond dissociation enthalpy (eV)
nitro	NC(C(=O)OCCO)[N+](=O)[O-]	[NH]C(C(=O)OCCO)[N+](=O)[O-] + [H]	4.610
formyl	NC(C=O)C(=O)OCCO	[NH]C(C=O)C(=O)OCCO + [H]	4.424
phenyl	NC(C(=O)OCCO)c1ccccc1	[NH]C(C(=O)OCCO)c1ccccc1 + [H]	4.391
tert-butyl	CC(C)(C)C(N)C(=O)OCCO	CC(C)(C)C([NH])C(=O)OCCO + [H]	4.378
acetoxy	CC(=O)OC(N)C(=O)OCCO	CC(=O)OC([NH])C(=O)OCCO + [H]	4.446
hydroxy	NC(O)C(=O)OCCO	[NH]C(O)C(=O)OCCO + [H]	4.446
methoxycarbonyl	COC(=O)C(N)C(=O)OCCO	COC(=O)C([NH])C(=O)OCCO + [H]	4.451
methylsulfonyl	CS(=O)(=O)C(N)C(=O)OCCO	CS(=O)(=O)C([NH])C(=O)OCCO + [H]	4.433
carbamoyl	NC(=O)C(N)C(=O)OCCO	[NH]C(C(N)=O)C(=O)OCCO + [H]	4.439
ethyl	CCC(N)C(=O)OCCO	CCC([NH])C(=O)OCCO + [H]	4.405
aminomethyl	NCC(N)C(=O)OCCO	[NH]C(CN)C(=O)OCCO + [H]	4.303
benzyl	NC(Cc1ccccc1)C(=O)OCCO	[NH]C(Cc1ccccc1)C(=O)OCCO + [H]	4.400